Bonds broken and formed, computed (isolated molecules, 298.15 K, bond dissociation enthalpies in kcal/mol, ±0.5 kcal/mol)

CCC(C)CCSC + O (water) -> CSCO + CCC(C)C; broken C-C in CCC(C)CCSC 81.3, O-H in O (water) 118.6; formed C-O in CSCO 88.1, C-H in CCC(C)C 101.7; ΔH 199.9 - 189.8 = 10.1 kcal/mol